Computed bond strengths (isolated molecules, 298.15 K, from a machine-learned potential, ±0.5 kcal/mol):

N#CCNC(=O)NCS

bond  radicals formed          bond dissociation enthalpy (kcal/mol)
C-C   [C]#N + [CH2]NC(=O)NCS   110.3
C-N   [CH2]C#N + [NH]C(=O)NCS  80.6
C-N   N#CC[NH] + O=[C]NCS      95.5
C-N   N#CCN[C]=O + [NH]CS      96.0
C-N   N#CCNC([NH])=O + [CH2]S  86.9
C-S   [CH2]NC(=O)NCC#N + [SH]  69.7
C-H   N#C[CH]NC(=O)NCS + [H]   86.5
N-H   N#CC[N]C(=O)NCS + [H]    102.9
N-H   N#CCNC(=O)[N]CS + [H]    102.7
C-H   N#CCNC(=O)N[CH]S + [H]   93.2
S-H   N#CCNC(=O)NC[S] + [H]    88.2

C#CCOC(F)(F)F

bond  radicals formed         bond dissociation enthalpy (kcal/mol)
C-C   [C]#C + [CH2]OC(F)(F)F  121.2
C-O   C#C[CH2] + [O]C(F)(F)F  83.0
C-O   C#CC[O] + F[C](F)F      103.8
C-F   C#CCO[C](F)F + [F]      127.7
C-H   [C]#CCOC(F)(F)F + [H]   134.1
C-H   C#C[CH]OC(F)(F)F + [H]  88.3

Cc1nc(CN)c(N)o1

bond  radicals formed            bond dissociation enthalpy (kcal/mol)
C-C   [CH3] + NCc1n[c]oc1N       112.7
C-C   Cc1n[c]c(N)o1 + [CH2]N     105.7
C-N   [CH2]c1nc(C)oc1N + [NH2]   74.2
C-N   Cc1nc(CN)[c]o1 + [NH2]     113.0
C-H   [CH2]c1nc(CN)c(N)o1 + [H]  86.6
C-H   Cc1nc([CH]N)c(N)o1 + [H]   83.4
N-H   Cc1nc(C[NH])c(N)o1 + [H]   99.4
N-H   Cc1nc(CN)c([NH])o1 + [H]   79.4

C1=CC=CCC=C1

bond  radicals formed        bond dissociation enthalpy (kcal/mol)
C-H   [C]1=CC=CCC=C1 + [H]   108.0
C-H   [C]1=CCC=CC=C1 + [H]   107.4
C-H   [C]1=CC=CC=CC1 + [H]   109.2
C-H   [CH]1C=CC=CC=C1 + [H]  74.4

CCc1ccnc(C(C)=O)c1

bond  radicals formed                bond dissociation enthalpy (kcal/mol)
C-C   [CH3] + [CH2]c1ccnc(C(C)=O)c1  78.9
C-C   [CH2]C + CC(=O)c1c[c]ccn1      102.6
C-C   CCc1c[c]ncc1 + C[C]=O          94.2
C-C   CCc1ccnc([C]=O)c1 + [CH3]      88.5
C-H   [CH2]Cc1ccnc(C(C)=O)c1 + [H]   102.0
C-H   C[CH]c1ccnc(C(C)=O)c1 + [H]    88.1
C-H   CCc1[c]cnc(C(C)=O)c1 + [H]     113.4
C-H   CCc1c[c]nc(C(C)=O)c1 + [H]     107.6
C-H   [CH2]C(=O)c1cc(CC)ccn1 + [H]   95.6
C-H   CCc1[c]c(C(C)=O)ncc1 + [H]     114.8

ON=C(Cc1ccccc1)c1ccc(Cl)cc1

bond  radicals formed                       bond dissociation enthalpy (kcal/mol)
N-O   [OH] + [N]=C(Cc1ccccc1)c1ccc(Cl)cc1   62.7
C-C   ON=[C]c1ccc(Cl)cc1 + [CH2]c1ccccc1    83.1
C-C   [CH2]C(=NO)c1ccc(Cl)cc1 + [c]1ccccc1  90.8
C-C   ON=[C]Cc1ccccc1 + Clc1cc[c]cc1        112.1
C-Cl  ON=C(Cc1ccccc1)c1cc[c]cc1 + [Cl]      97.2
O-H   [O]N=C(Cc1ccccc1)c1ccc(Cl)cc1 + [H]   83.9
C-H   ON=C([CH]c1ccccc1)c1ccc(Cl)cc1 + [H]  83.5
C-H   ON=C(Cc1[c]cccc1)c1ccc(Cl)cc1 + [H]   112.5
C-H   ON=C(Cc1c[c]ccc1)c1ccc(Cl)cc1 + [H]   112.5
C-H   ON=C(Cc1cc[c]cc1)c1ccc(Cl)cc1 + [H]   113.0
C-H   ON=C(Cc1ccccc1)c1[c]cc(Cl)cc1 + [H]   113.8
C-H   ON=C(Cc1ccccc1)c1c[c]c(Cl)cc1 + [H]   114.3

CC(C)c1cscc1CN

bond  radicals formed            bond dissociation enthalpy (kcal/mol)
C-C   [CH3] + C[CH]c1cscc1CN     76.3
C-C   C[CH]C + NCc1[c]csc1       103.2
C-C   CC(C)c1[c]csc1 + [CH2]N    97.1
C-N   [CH2]c1cscc1C(C)C + [NH2]  73.0
C-H   [CH2]C(C)c1cscc1CN + [H]   102.1
C-H   C[C](C)c1cscc1CN + [H]     89.3
C-H   CC(C)c1[c]scc1CN + [H]     116.9
C-H   CC(C)c1cs[c]c1CN + [H]     117.5
C-H   CC(C)c1cscc1[CH]N + [H]    82.5
N-H   CC(C)c1cscc1C[NH] + [H]    100.3

CC#CCP(C)(C)=O

bond  radicals formed           bond dissociation enthalpy (kcal/mol)
C-C   [CH3] + [C]#CCP(C)(C)=O   125.3
C-C   [C]#CC + [CH2]P(C)(C)=O   125.6
C-P   [CH2]C#CC + C[P](C)=O     74.9
C-P   CC#CC[P](C)=O + [CH3]     87.4
C-H   [CH2]C#CCP(C)(C)=O + [H]  90.7
C-H   CC#C[CH]P(C)(C)=O + [H]   89.3
C-H   [CH2]P(C)(=O)CC#CC + [H]  103.0